Geometry and vibrations, computed (gas phase, Å, at the energy minimum)

C#CC/C(O)=C\C(=O)CC=O, C8H8O3:

Frequencies (harmonic, cm-1): 21, 31, 80, 105, 125, 167, 187, 258, 302, 318, 389, 445, 476, 516, 573, 584, 645, 649, 688, 741, 816, 837, 843, 934, 970, 988, 1020, 1065, 1126, 1209, 1224, 1263, 1288, 1322, 1355, 1405, 1435, 1452, 1456, 1650, 1720, 1781, 2175, 2973, 3051, 3077, 3109, 3141, 3207, 3456, 3686
Zero-point energy: 89.1 kcal/mol
Entropy at 298.15 K (vibrations below 60 cm^-1 counted as 60): 446.8 J/(mol K)
Rotational constants (GHz): 3.169, 0.448, 0.416

19
C#CC/C(O)=C\C(=O)CC=O C8H8O3
H -2.970 -0.646 -0.710
C -2.620 -1.403 1.200
C -3.726 -1.875 1.292
O -2.262 -0.152 -1.150
O 1.267 0.182 1.137
C 3.490 0.546 -0.685
H 3.685 -0.062 0.213
H 2.518 2.247 0.092
C 1.116 0.672 0.024
C -1.197 -0.104 -0.341
H -1.084 -0.085 1.790
H -0.522 -1.552 1.072
H -0.131 1.011 -1.745
C -0.097 0.553 -0.767
H -4.690 -2.306 1.412
O 4.204 0.490 -1.654
C -1.306 -0.800 0.999
H 2.052 1.849 -1.578
C 2.272 1.436 -0.598

C[Si](C)(C)/C=[O+]\[O-], C4H10O2Si:

Frequencies (harmonic, cm-1): 74, 118, 131, 133, 143, 162, 191, 211, 218, 222, 430, 536, 645, 690, 703, 712, 725, 751, 804, 807, 864, 877, 878, 930, 1285, 1285, 1296, 1302, 1427, 1452, 1462, 1464, 1465, 1472, 1482, 3028, 3034, 3034, 3110, 3111, 3112, 3112, 3139, 3144, 3145
Zero-point energy: 83.4 kcal/mol
Entropy at 298.15 K (vibrations below 60 cm^-1 counted as 60): 416.3 J/(mol K)
Rotational constants (GHz): 2.860, 1.531, 1.472

17
C[Si](C)(C)/C=[O+]\[O-] C4H10O2Si
C -0.500 -0.052 1.772
Si 0.053 -0.099 -0.002
O -1.971 1.489 -1.049
C 0.484 -1.846 -0.503
H 1.217 2.069 -0.096
H 1.330 -2.210 0.082
H 0.763 -1.907 -1.555
H -0.349 -2.530 -0.334
C -1.413 0.344 -1.125
H 1.736 1.024 -1.424
H -1.897 -0.263 -1.885
C 1.470 1.047 -0.368
H 2.348 0.736 0.203
H 0.311 -0.399 2.416
O -1.455 2.342 -0.134
H -0.772 0.960 2.062
H -1.357 -0.705 1.938

CC(=O)C[C@@H]1O[C@H]1OC(C)=O, C7H10O4:

Frequencies (harmonic, cm-1): 28, 33, 58, 75, 88, 99, 129, 159, 259, 335, 349, 382, 464, 491, 542, 600, 606, 669, 816, 829, 869, 900, 952, 973, 1004, 1034, 1073, 1100, 1129, 1145, 1159, 1198, 1232, 1262, 1292, 1357, 1380, 1403, 1412, 1462, 1475, 1481, 1487, 1487, 1532, 1775, 1822, 3040, 3046, 3068, 3082, 3116, 3144, 3166, 3169, 3184, 3189
Zero-point energy: 103.8 kcal/mol
Entropy at 298.15 K (vibrations below 60 cm^-1 counted as 60): 468.2 J/(mol K)
Rotational constants (GHz): 2.762, 0.470, 0.439

21
CC(=O)C[C@@H]1O[C@H]1OC(C)=O C7H10O4
C -2.713 2.578 2.006
H 1.059 -2.723 -3.542
O 1.152 0.539 1.367
H 1.703 -3.315 -1.986
O 0.070 -0.674 -2.449
C 1.567 -0.911 -0.614
C -1.827 1.374 2.061
H 0.978 1.218 -0.643
C 0.992 -1.290 -1.963
H -3.443 2.525 2.805
H -3.201 2.640 1.038
C 0.927 0.317 -0.045
C -0.146 0.242 0.923
C 1.633 -2.461 -2.659
H -0.566 -0.691 1.274
H 2.646 -0.765 -0.715
H 2.650 -2.195 -2.950
H 1.441 -1.752 0.072
O -1.779 0.566 2.946
H -2.100 3.470 2.128
O -1.045 1.307 0.946

O=C(C[C@@H]1CCCCNC1)c1ccccc1, C14H19NO:

Frequencies (harmonic, cm-1): 26, 37, 54, 100, 114, 153, 175, 205, 239, 295, 316, 336, 367, 408, 420, 428, 455, 498, 524, 553, 583, 624, 669, 703, 747, 765, 789, 810, 827, 865, 870, 888, 911, 934, 958, 970, 1000, 1010, 1016, 1018, 1032, 1048, 1054, 1074, 1090, 1103, 1133, 1157, 1175, 1191, 1197, 1204, 1237, 1242, 1250, 1272, 1297, 1325, 1333, 1348, 1351, 1361, 1371, 1382, 1398, 1400, 1405, 1433, 1457, 1481, 1483, 1486, 1494, 1499, 1504, 1511, 1529, 1630, 1648, 1740, 2927, 2930, 3015, 3017, 3026, 3030, 3050, 3064, 3069, 3071, 3076, 3083, 3111, 3182, 3192, 3201, 3209, 3213, 3562
Zero-point energy: 193.0 kcal/mol
Entropy at 298.15 K (vibrations below 60 cm^-1 counted as 60): 499.6 J/(mol K)
Rotational constants (GHz): 1.345, 0.226, 0.210

35
O=C(C[C@@H]1CCCCNC1)c1ccccc1 C14H19NO
C -1.482 -2.193 -1.549
H -1.270 0.730 -1.110
H 5.817 2.374 1.396
C 4.434 0.873 0.737
C -1.230 -0.668 0.533
C -1.523 -2.066 -0.022
H -3.842 0.902 -0.694
C 2.481 2.415 1.979
H -4.262 -0.321 -2.504
C 2.120 1.230 1.333
C 0.678 0.827 1.347
H -1.992 1.324 0.378
H 0.691 -0.369 -0.422
H 2.846 -0.459 0.211
H -1.214 -3.218 -1.810
H -2.591 0.187 -2.754
C 0.274 -0.420 0.589
H 0.775 -1.262 1.077
H -1.610 -0.629 1.556
H 4.077 3.746 2.498
C 3.106 0.462 0.712
H -2.790 -2.147 -3.262
H 5.193 0.271 0.257
H -2.513 -2.375 0.316
C -2.824 -1.874 -2.204
H -0.697 -1.558 -1.971
C -3.250 -0.417 -2.110
H -3.591 -2.495 -1.735
H 1.705 2.995 2.457
H -0.811 -2.763 0.425
C 3.805 2.827 1.999
O -0.132 1.480 1.976
N -3.246 0.090 -0.742
C 4.784 2.054 1.379
C -1.916 0.449 -0.263